Geometry (calculated, isolated molecules, Å, at the energy minimum):

COc1ccc([C@H](Cc2ccco2)N=O)cc1, C13H13NO3:

Rotational constants (GHz): 0.614, 0.336, 0.246

30
COc1ccc([C@H](Cc2ccco2)N=O)cc1
C 0.5809 -4.5437 0.1740
O -0.2974 -3.7178 0.9139
C -0.5263 -2.4711 0.4277
C 0.0402 -1.9640 -0.7373
C -0.2721 -0.6663 -1.1407
C -1.1289 0.1330 -0.3988
C -1.4162 1.5531 -0.8094
C -0.8072 2.5884 0.1317
C 0.6708 2.4696 0.1545
C 1.5666 2.1342 1.1152
C 2.8572 2.1491 0.4915
C 2.6434 2.4884 -0.8008
O 1.3152 2.6878 -1.0296
N -2.9082 1.6671 -0.9445
O -3.4236 2.3827 -0.1207
C -1.6904 -0.3920 0.7694
C -1.3967 -1.6785 1.1802
H 0.2000 -4.7220 -0.8329
H 1.5774 -4.1034 0.1125
H 0.6325 -5.4831 0.7136
H 0.7164 -2.5555 -1.3343
H 0.1754 -0.2727 -2.0440
H -1.0514 1.7013 -1.8275
H -1.1848 2.4409 1.1419
H -1.1085 3.5886 -0.1846
H 1.3337 1.8995 2.1387
H 3.8089 1.9382 0.9449
H 3.2920 2.6328 -1.6441
H -2.3685 0.2099 1.3613
H -1.8303 -2.0946 2.0780

C=CO[C@H](/C=C/NC(C)=O)[S@@](C)=O, C8H13NO3S:

Rotational constants (GHz): 1.138, 0.338, 0.288

26
C=CO[C@H](/C=C/NC(C)=O)[S@@](C)=O
C 1.4854 3.7888 -0.9079
C 1.9146 2.6169 -0.4468
O 1.2171 1.4481 -0.3290
C -0.1585 1.4733 -0.5964
C -0.8471 0.3333 0.0584
C -0.2149 -0.5533 0.8295
N -0.8551 -1.6292 1.4342
C -0.1879 -2.5335 2.2259
C -1.0571 -3.5953 2.8488
O 1.0074 -2.4642 2.4216
S -0.4755 1.4299 -2.4374
C 0.3340 -0.1379 -2.7457
O -1.9407 1.2136 -2.5583
H 2.1821 4.6113 -0.9185
H 0.4922 3.9620 -1.2896
H 2.9259 2.4685 -0.0991
H -0.6041 2.4257 -0.2947
H -1.9045 0.2513 -0.1599
H 0.8402 -0.4964 1.0476
H -1.8443 -1.7418 1.3017
H -1.2215 -3.3375 3.8939
H -2.0220 -3.6970 2.3567
H -0.5269 -4.5422 2.8155
H -0.1548 -0.9159 -2.1643
H 1.3846 -0.0483 -2.4760
H 0.2311 -0.3301 -3.8104